Conformers, calculated (gas phase, atoms numbered as in the SMILES, hydrogens last, machine-learned potential, ±0.1 kcal/mol)

COC(=O)[C@@H]1CC[C@H]2CCS[C@@H]2CC1

conformer: shape | ΔE (kcal/mol)
- 1: C1-O2-C3-O4 2°; O2-C3-C5-C6 -171° | 0.00
- 2: C1-O2-C3-O4 -2°; O2-C3-C5-C6 -84° | 0.26
- 3: C1-O2-C3-O4 -1°; O2-C3-C5-C6 -83° | 0.35
- 4: C1-O2-C3-O4 0°; O2-C3-C5-C6 44° | 0.84
- 5: C1-O2-C3-O4 0°; O2-C3-C5-C6 66° | 0.89

COC(=O)[C@@H]1CC[C@H]2CCS[C@H]2CC1

- 1: C1-O2-C3-O4 2°; O2-C3-C5-C6 -150° | 0.00
- 2: C1-O2-C3-O4 0°; O2-C3-C5-C6 56° | 0.58
- 3: C1-O2-C3-O4 2°; O2-C3-C5-C6 -149° | 0.84
- 4: C1-O2-C3-O4 -1°; O2-C3-C5-C6 -67° | 1.12
- 5: C1-O2-C3-O4 0°; O2-C3-C5-C6 76° | 2.07

OB(O)[C@@H]1CC=CCC1

- 1: H10-O1-B2-O3 -175°; O1-B2-O3-H11 1°; O1-B2-C4-C5 32° | 0.00
- 2: H10-O1-B2-O3 -175°; O1-B2-O3-H11 -178°; O1-B2-C4-C5 32° | 2.30
- 3: H10-O1-B2-O3 0°; O1-B2-O3-H11 0°; O1-B2-C4-C5 135° | 4.02
- 4: H10-O1-B2-O3 0°; O1-B2-O3-H11 -1°; O1-B2-C4-C5 112° | 4.12